**Conformers (computed, gas phase, atoms numbered as in the SMILES, hydrogens last, ±0.4 kJ/mol)**

OCO/N=C/[C@@H](OC(F)(F)F)Sc1noc(NN(CO)CF)c1Cl

conformer  shape                                                                                        ΔE (kJ/mol)
1          H25-O1-C2-O3 72°; O1-C2-O3-N4 -72°; C2-O3-N4-C5 176°; N4-C5-C6-O7 120°; C5-C6-O7-C8 -135°    0.00
2          H25-O1-C2-O3 -71°; O1-C2-O3-N4 69°; C2-O3-N4-C5 -178°; N4-C5-C6-O7 -12°; C5-C6-O7-C8 -144°   0.44
3          H25-O1-C2-O3 71°; O1-C2-O3-N4 166°; C2-O3-N4-C5 173°; N4-C5-C6-O7 130°; C5-C6-O7-C8 -117°    6.13
4          H25-O1-C2-O3 -74°; O1-C2-O3-N4 72°; C2-O3-N4-C5 -164°; N4-C5-C6-O7 -178°; C5-C6-O7-C8 -144°  6.37
5          H25-O1-C2-O3 72°; O1-C2-O3-N4 -72°; C2-O3-N4-C5 175°; N4-C5-C6-O7 123°; C5-C6-O7-C8 -135°    16.14

OCO/N=C\[C@@H](OC(F)(F)F)Sc1noc(NN(CO)CF)c1Cl

conformer  shape                                                                                       ΔE (kJ/mol)
1          H25-O1-C2-O3 -70°; O1-C2-O3-N4 72°; C2-O3-N4-C5 177°; N4-C5-C6-O7 95°; C5-C6-O7-C8 41°      0.00
2          H25-O1-C2-O3 71°; O1-C2-O3-N4 -71°; C2-O3-N4-C5 178°; N4-C5-C6-O7 -60°; C5-C6-O7-C8 -102°   1.18
3          H25-O1-C2-O3 -72°; O1-C2-O3-N4 71°; C2-O3-N4-C5 -176°; N4-C5-C6-O7 153°; C5-C6-O7-C8 -137°  4.31
4          H25-O1-C2-O3 -62°; O1-C2-O3-N4 -76°; C2-O3-N4-C5 171°; N4-C5-C6-O7 156°; C5-C6-O7-C8 -141°  4.65
5          H25-O1-C2-O3 70°; O1-C2-O3-N4 -74°; C2-O3-N4-C5 176°; N4-C5-C6-O7 151°; C5-C6-O7-C8 -138°   8.96

CP(C)C[C@@](C#N)(c1cc(NC(F)F)c2[nH]nnc2c1)[C@H](F)C=O

conformer  shape                                                                                              ΔE (kJ/mol)
1          C1-P2-C4-C5 161°; P2-C4-C5-C6 57°; C4-C5-C8-C9 -128°; C9-C10-N11-C12 141°; C10-N11-C12-F13 79°     0.00
2          C1-P2-C4-C5 70°; P2-C4-C5-C6 -82°; C4-C5-C8-C9 54°; C9-C10-N11-C12 139°; C10-N11-C12-F13 80°       6.51
3          C1-P2-C4-C5 -94°; P2-C4-C5-C6 -64°; C4-C5-C8-C9 -107°; C9-C10-N11-C12 -131°; C10-N11-C12-F13 -91°  7.50
4          C1-P2-C4-C5 74°; P2-C4-C5-C6 -80°; C4-C5-C8-C9 54°; C9-C10-N11-C12 -128°; C10-N11-C12-F13 151°     9.23
5          C1-P2-C4-C5 -162°; P2-C4-C5-C6 -59°; C4-C5-C8-C9 -158°; C9-C10-N11-C12 152°; C10-N11-C12-F13 76°   9.48

CC(=O)N/C=C/c1cccc(C(F)F)c1

conformer  shape                                                                          ΔE (kJ/mol)
1          C1-C2-N4-C5 180°; C2-N4-C5-C6 180°; C5-C6-C7-C8 -5°; C10-C11-C12-F13 151°      0.00
2          C1-C2-N4-C5 -180°; C2-N4-C5-C6 -179°; C5-C6-C7-C8 180°; C10-C11-C12-F13 -38°   0.87
3          C1-C2-N4-C5 177°; C2-N4-C5-C6 -177°; C5-C6-C7-C8 -167°; C10-C11-C12-F13 -145°  1.02
4          C1-C2-N4-C5 1°; C2-N4-C5-C6 176°; C5-C6-C7-C8 162°; C10-C11-C12-F13 -39°       5.98
5          C1-C2-N4-C5 -2°; C2-N4-C5-C6 -176°; C5-C6-C7-C8 15°; C10-C11-C12-F13 154°      6.97

CC(=O)N/C=C\c1cccc(C(F)F)c1

conformer  shape                                                                         ΔE (kJ/mol)
1          C1-C2-N4-C5 -176°; C2-N4-C5-C6 179°; C5-C6-C7-C8 -140°; C10-C11-C12-F13 118°  0.00
2          C1-C2-N4-C5 178°; C2-N4-C5-C6 -179°; C5-C6-C7-C8 141°; C10-C11-C12-F13 -150°  0.36
3          C1-C2-N4-C5 -174°; C2-N4-C5-C6 179°; C5-C6-C7-C8 41°; C10-C11-C12-F13 33°     3.28
4          C1-C2-N4-C5 178°; C2-N4-C5-C6 179°; C5-C6-C7-C8 -42°; C10-C11-C12-F13 28°     3.30
5          C1-C2-N4-C5 4°; C2-N4-C5-C6 -180°; C5-C6-C7-C8 39°; C10-C11-C12-F13 154°      9.49

CN[C@@]12CCO[C@@H]1C[C@@H](F)[C@@H]2N(C)CCO

conformer  shape                                                                                                                                        ΔE (kJ/mol)
1          C1-N2-C3-C4 -166°; C9-C11-N12-C13 167°; C11-N12-C14-C15 -161°; N12-C14-C15-O16 53°; C14-C15-O16-H37 -37°; hydrogen bond O16-H···N12 2.18 Å   0.00
2          C1-N2-C3-C4 -42°; C9-C11-N12-C13 176°; C11-N12-C14-C15 76°; N12-C14-C15-O16 -55°; C14-C15-O16-H37 -49°                                       0.77
3          C1-N2-C3-C4 -40°; C9-C11-N12-C13 167°; C11-N12-C14-C15 -162°; N12-C14-C15-O16 52°; C14-C15-O16-H37 -35°; hydrogen bond O16-H···N12 2.18 Å    2.28
4          C1-N2-C3-C4 -54°; C9-C11-N12-C13 37°; C11-N12-C14-C15 104°; N12-C14-C15-O16 49°; C14-C15-O16-H37 -43°; hydrogen bond O16-H···N12 2.23 Å      4.04
5          C1-N2-C3-C4 -177°; C9-C11-N12-C13 -177°; C11-N12-C14-C15 -155°; N12-C14-C15-O16 53°; C14-C15-O16-H37 -40°; hydrogen bond O16-H···N12 2.20 Å  7.20